# Enthalpies of homolysis of CC(Cl)CC(F)(F)F (computed, isolated molecules, 298.15 K, ±1.9 kJ/mol)

bond	radicals formed	enthalpy of homolysis (kJ/mol)
C-C	methyl radical ([CH3]) + FC(F)(F)C[CH]Cl	370
C-Cl	C[CH]CC(F)(F)F + chlorine atom ([Cl])	347
C-C	C[CH]Cl + [CH2]C(F)(F)F	372
C-C	[CH2]C(C)Cl + F[C](F)F	413
C-F	CC(Cl)C[C](F)F + fluorine atom ([F])	530
C-H	[CH2]C(Cl)CC(F)(F)F + hydrogen atom ([H])	425
C-H	C[C](Cl)CC(F)(F)F + hydrogen atom ([H])	401
C-H	CC(Cl)[CH]C(F)(F)F + hydrogen atom ([H])	426